Proton affinities (calculated, isolated molecules, 298.15 K, ±0.6 kcal/mol)

CSCC(C)(C)C1CNC(NO)C1C:

ion formed: atom | proton affinity (kcal/mol)
CSCC(C)(C)C1C[NH2+]C(NO)C1C: N | 237.0
CSCC(C)(C)C1CNC([NH2+]O)C1C: N | 229.7
C[SH+]CC(C)(C)C1CNC(NO)C1C: S | 205.1

CSCC(C)(C)CSC1Cc2[nH]ncc2O1:

CSCC(C)(C)CSC1Cc2[nH][nH+]cc2O1: N | 221.1
C[SH+]CC(C)(C)CSC1Cc2[nH]ncc2O1: S | 215.3
CSCC(C)(C)CSC1Cc2[nH]ncc2[OH+]1: O | 213.0
CSCC(C)(C)C[SH+]C1Cc2[nH]ncc2O1: S | 208.1

CSCC(C)(C)c1cccc(O)c1:

C[SH+]CC(C)(C)c1cccc(O)c1: S | 209.4
CSCC(C)(C)c1cccc([OH2+])c1: O | 181.6

CSCC(C)c1ncccc1NCCc1cc(C(F)F)ncn1:

CSCC(C)c1[nH+]cccc1NCCc1cc(C(F)F)ncn1: N | 239.1
CSCC(C)c1ncccc1[NH2+]CCc1cc(C(F)F)ncn1: N | 232.1
CSCC(C)c1ncccc1NCCc1cc(C(F)F)nc[nH+]1: N | 225.2
CSCC(C)c1ncccc1NCCc1cc(C(F)F)[nH+]cn1: N | 220.2
C[SH+]CC(C)c1ncccc1NCCc1cc(C(F)F)ncn1: S | 216.1

CSCC1(C(F)(F)F)CCCCC1:

C[SH+]CC1(C(F)(F)F)CCCCC1: S | 203.7

CSCC1(C(F)F)CC(OCc2cccnc2O)NC1[Si](C)(C)C:

CSCC1(C(F)F)CC(OCc2cccnc2O)[NH2+]C1[Si](C)(C)C: N | 239.3
CSCC1(C(F)F)CC(OCc2ccc[nH+]c2O)NC1[Si](C)(C)C: N | 229.7
C[SH+]CC1(C(F)F)CC(OCc2cccnc2O)NC1[Si](C)(C)C: S | 216.5

CSCC1CC1NC(=O)C1CCNCSCC1:

CSCC1CC1NC(=O)C1CC[NH2+]CSCC1: N | 234.2

CSCC1CC1S:

C[SH+]CC1CC1S: S | 205.9
CSCC1CC1[SH2+]: S | 195.4

CSCC1CCCS1:

CSCC1CCC[SH+]1: S | 209.3
C[SH+]CC1CCCS1: S | 208.7

CSCCC12NCCCC1(OCC1CCCC1)NCN2CO:

CSCCC12[NH2+]CCCC1(OCC1CCCC1)NCN2CO: N | 241.9
CSCCC12NCCCC1(OCC1CCCC1)NC[NH+]2CO: N | 239.6
CSCCC12NCCCC1(OCC1CCCC1)[NH2+]CN2CO: N | 232.6
C[SH+]CCC12NCCCC1(OCC1CCCC1)NCN2CO: S | 219.3

CSCOC(=O)C1CC1:

CSCOC(=[OH+])C1CC1: O | 206.2
C[SH+]COC(=O)C1CC1: S | 200.8
CSC[OH+]C(=O)C1CC1: O | 185.9